# Bonds broken and formed (calculated, gas phase, 298.15 K, bond dissociation enthalpies in kJ/mol, from a machine-learned potential, ±2 kJ/mol)

CS(=O)(=O)CCCCO + bromine, BrBr → CS(=O)(=O)CCC(Br)CO + hydrogen bromide, Br: ΔH -54.8 kJ/mol
  broken: C-H in CS(=O)(=O)CCCCO 411.7, Br-Br in bromine, BrBr 192.5
  formed: C-Br in CS(=O)(=O)CCC(Br)CO 294.3, H-Br in hydrogen bromide, Br 364.7

CS(=O)(=O)CCCF + hydrogen bromide, Br → CS(=O)(=O)C(Br)CCF + hydrogen, [H][H]: ΔH 65.0 kJ/mol
  broken: C-H in CS(=O)(=O)CCCF 420.6, Br-H in hydrogen bromide, Br 364.7
  formed: C-Br in CS(=O)(=O)C(Br)CCF 284.9, H-H in hydrogen, [H][H] 435.4

CS(=O)(=O)CCCO + hydrogen chloride, Cl → CS(=O)(=O)CC(Cl)CO + hydrogen, [H][H]: ΔH 63.7 kJ/mol
  broken: C-H in CS(=O)(=O)CCCO 408.5, Cl-H in hydrogen chloride, Cl 431.1
  formed: C-Cl in CS(=O)(=O)CC(Cl)CO 340.5, H-H in hydrogen, [H][H] 435.4

CS(=O)CCCBr + water, O → CS(=O)CC(O)CBr + hydrogen, [H][H]: ΔH 68.6 kJ/mol
  broken: C-H in CS(=O)CCCBr 399.2, O-H in water, O 496.4
  formed: C-O in CS(=O)CC(O)CBr 391.6, H-H in hydrogen, [H][H] 435.4